Geometry (calculated, gas phase, Å, at the energy minimum)

O=C(CC1CC1)NCc1ccco1, C10H13NO2:

26
O=C(CC1CC1)NCc1ccco1 C10H13NO2
H -0.33 2.15 0.95
N -0.98 -0.56 -0.21
H 0.57 -2.41 2.70
H -0.61 -0.16 -1.06
C -0.02 2.15 -1.76
H -2.19 1.83 -1.48
H 3.63 -2.65 -0.35
H -2.07 2.21 1.05
C 0.60 -2.28 0.54
H -0.07 1.85 -2.80
H -1.19 4.00 -2.16
C -0.70 3.44 -1.38
O -1.53 -0.13 1.94
H -0.96 -2.52 -0.88
C -0.77 -1.98 0.04
C -1.30 2.14 -0.95
H -1.50 -2.28 0.79
O 1.58 -2.35 -0.41
H 0.90 1.90 -1.25
C 2.53 -2.63 1.60
C 1.12 -2.44 1.78
H -0.23 4.04 -0.62
H 3.27 -2.79 2.36
C -1.24 1.76 0.50
C -1.27 0.28 0.82
C 2.75 -2.56 0.26

Rotational constants (GHz): 1.432, 0.435, 0.382

CC/C(CO)=N/C, C5H11NO:

18
CC/C(CO)=N/C C5H11NO
H -0.14 1.05 -2.19
C 0.01 -0.42 0.16
C 1.18 -0.48 2.18
C -0.26 -0.90 -1.24
H 1.40 0.17 -2.14
H 2.03 -1.02 2.60
H -1.18 0.51 1.67
H -1.33 -1.00 -1.40
H 0.21 -1.88 -1.33
H -0.11 1.61 0.79
C 0.32 0.07 -2.28
N 0.91 -0.99 0.84
O -1.84 1.07 -0.22
H 0.33 -0.64 2.85
H -2.32 1.82 0.13
C -0.79 0.76 0.68
H 1.42 0.58 2.18
H 0.14 -0.30 -3.29

Rotational constants (GHz): 3.337, 2.054, 1.421

O=[N+]([O-])C[C@@H]1C[C@@H]2CCC[C@H](NO)[C@@]2(OC(F)F)S1, C10H16F2N2O4S:

35
O=[N+]([O-])C[C@@H]1C[C@@H]2CCC[C@H](NO)[C@@]2(OC(F)F)S1 C10H16F2N2O4S
H -2.36 2.35 -1.93
N 1.66 -2.43 3.16
C -1.44 0.56 -2.74
O 0.88 0.99 -0.24
C 1.80 -2.18 1.69
O 2.69 -2.40 3.81
C 0.47 -2.01 0.99
O -1.42 2.15 1.89
C -1.54 1.26 -0.29
H -1.37 -1.34 -0.87
C -0.37 0.30 -0.00
H 0.87 1.72 1.68
F 2.69 1.30 0.97
H -2.24 2.46 2.29
H -0.61 2.34 -1.88
C 1.43 1.74 0.75
S -0.43 -0.53 1.61
C -0.39 -0.86 -1.00
H -0.16 -2.87 1.19
C -0.28 -0.38 -2.44
F 1.54 3.02 0.32
H -0.30 -1.24 -3.11
H 0.63 -2.77 -1.04
N -1.59 2.48 0.51
H 0.67 0.13 -2.59
H -2.38 -0.00 -2.69
C 0.68 -1.82 -0.52
H -0.78 3.04 0.29
O 0.54 -2.65 3.61
H 1.66 -1.38 -0.71
C -1.49 1.72 -1.75
H -1.36 0.96 -3.75
H -2.46 0.70 -0.10
H 2.44 -1.31 1.60
H 2.34 -3.05 1.31

Rotational constants (GHz): 0.520, 0.261, 0.235

CSc1ccc([S@@](C)=O)[nH]1, C6H9NOS2:

19
CSc1ccc([S@@](C)=O)[nH]1 C6H9NOS2
H 3.05 1.84 -0.82
N 0.04 -0.21 0.48
H -3.98 -1.78 1.57
H 0.39 1.15 -2.46
C -1.23 0.91 -0.94
C 0.06 0.79 -1.51
H -2.09 1.40 -1.38
H 2.80 1.38 0.90
C 0.82 0.09 -0.59
O 2.57 -1.36 0.62
S -2.49 0.04 1.46
H -2.41 -2.32 0.95
C 3.24 1.09 -0.05
S 2.49 -0.46 -0.57
H -3.54 -1.45 -0.12
H 0.38 -0.76 1.26
H 4.31 0.91 0.05
C -3.16 -1.54 0.89
C -1.22 0.28 0.28

Rotational constants (GHz): 2.230, 0.520, 0.473